## Bond strengths, computed (isolated molecules, 298.15 K, some bonds left out, ±2 kJ/mol)

### CC(=O)C(=O)CCC(=O)O

| bond | radicals formed | bond dissociation enthalpy (kJ/mol) |
| --- | --- | --- |
| C-C | C[C]=O (acetyl radical) + O=[C]CCC(=O)O | 313 |
| C-C | [CH2]C(=O)C(C)=O + [CH2]C(=O)O | 336 |
| C-C | CC(=O)[C]=O + [CH2]CC(=O)O | 357 |
| C-C | [CH3] (methyl radical) + O=[C]C(=O)CCC(=O)O | 364 |
| C-H | CC(=O)C(=O)[CH]CC(=O)O + [H] (hydrogen atom) | 387 |
| C-C | [CH2]CC(=O)C(C)=O + O=[C]O | 393 |
| C-H | [CH2]C(=O)C(=O)CCC(=O)O + [H] (hydrogen atom) | 398 |
| C-H | CC(=O)C(=O)C[CH]C(=O)O + [H] (hydrogen atom) | 402 |
| C-O | CC(=O)C(=O)CC[C]=O + [OH] (hydroxyl radical) | 461 |
| O-H | CC(=O)C(=O)CCC([O])=O + [H] (hydrogen atom) | 463 |

### CC(=O)C(=O)CCN

| bond | radicals formed | bond dissociation enthalpy (kJ/mol) |
| --- | --- | --- |
| C-C | C[C]=O (acetyl radical) + NCC[C]=O | 309 |
| C-C | [CH2]C(=O)C(C)=O + [CH2]N | 320 |
| C-C | [CH3] (methyl radical) + NCCC(=O)[C]=O | 354 |
| C-C | CC(=O)[C]=O + [CH2]CN | 358 |
| C-N | [CH2]CC(=O)C(C)=O + [NH2] (amino radical) | 361 |
| C-H | CC(=O)C(=O)C[CH]N + [H] (hydrogen atom) | 372 |
| C-H | CC(=O)C(=O)[CH]CN + [H] (hydrogen atom) | 384 |
| C-H | [CH2]C(=O)C(=O)CCN + [H] (hydrogen atom) | 398 |
| N-H | CC(=O)C(=O)CC[NH] + [H] (hydrogen atom) | 422 |

### CC(=O)C(=O)COc1ccccc1

| bond | radicals formed | bond dissociation enthalpy (kJ/mol) |
| --- | --- | --- |
| C-O | [CH2]C(=O)C(C)=O + [O]c1ccccc1 (phenoxy radical) | 234 |
| C-C | C[C]=O (acetyl radical) + O=[C]COc1ccccc1 | 304 |
| C-C | CC(=O)[C]=O + [CH2]Oc1ccccc1 | 327 |
| C-H | CC(=O)C(=O)[CH]Oc1ccccc1 + [H] (hydrogen atom) | 347 |
| C-C | [CH3] (methyl radical) + O=[C]C(=O)COc1ccccc1 | 348 |
| C-H | [CH2]C(=O)C(=O)COc1ccccc1 + [H] (hydrogen atom) | 398 |
| C-O | CC(=O)C(=O)C[O] + [c]1ccccc1 (phenyl radical) | 426 |
| C-H | CC(=O)C(=O)COc1[c]cccc1 + [H] (hydrogen atom) | 469 |
| C-H | CC(=O)C(=O)COc1c[c]ccc1 + [H] (hydrogen atom) | 471 |
| C-H | CC(=O)C(=O)COc1cc[c]cc1 + [H] (hydrogen atom) | 476 |

### CC(=O)C(=O)Cc1ccc(N)cc1

| bond | radicals formed | bond dissociation enthalpy (kJ/mol) |
| --- | --- | --- |
| C-C | CC(=O)[C]=O + [CH2]c1ccc(N)cc1 | 299 |
| C-C | C[C]=O (acetyl radical) + Nc1ccc(C[C]=O)cc1 | 311 |
| C-H | CC(=O)C(=O)[CH]c1ccc(N)cc1 + [H] (hydrogen atom) | 331 |
| C-C | [CH3] (methyl radical) + Nc1ccc(CC(=O)[C]=O)cc1 | 352 |
| N-H | CC(=O)C(=O)Cc1ccc([NH])cc1 + [H] (hydrogen atom) | 380 |
| C-H | [CH2]C(=O)C(=O)Cc1ccc(N)cc1 + [H] (hydrogen atom) | 399 |
| C-C | [CH2]C(=O)C(C)=O + Nc1cc[c]cc1 | 405 |
| C-N | CC(=O)C(=O)Cc1cc[c]cc1 + [NH2] (amino radical) | 437 |
| C-H | CC(=O)C(=O)Cc1[c]cc(N)cc1 + [H] (hydrogen atom) | 473 |
| C-H | CC(=O)C(=O)Cc1c[c]c(N)cc1 + [H] (hydrogen atom) | 474 |

### CC(=O)C(=O)Cc1ccccc1

| bond | radicals formed | bond dissociation enthalpy (kJ/mol) |
| --- | --- | --- |
| C-C | CC(=O)[C]=O + [CH2]c1ccccc1 (benzyl radical) | 301 |
| C-C | C[C]=O (acetyl radical) + O=[C]Cc1ccccc1 | 311 |
| C-H | CC(=O)C(=O)[CH]c1ccccc1 + [H] (hydrogen atom) | 344 |
| C-C | [CH3] (methyl radical) + O=[C]C(=O)Cc1ccccc1 | 354 |
| C-H | [CH2]C(=O)C(=O)Cc1ccccc1 + [H] (hydrogen atom) | 398 |
| C-C | [CH2]C(=O)C(C)=O + [c]1ccccc1 (phenyl radical) | 400 |
| C-H | CC(=O)C(=O)Cc1c[c]ccc1 + [H] (hydrogen atom) | 472 |
| C-H | CC(=O)C(=O)Cc1cc[c]cc1 + [H] (hydrogen atom) | 473 |
| C-H | CC(=O)C(=O)Cc1[c]cccc1 + [H] (hydrogen atom) | 473 |

### CC(=O)C(=O)O (pyruvic acid)

| bond | radicals formed | bond dissociation enthalpy (kJ/mol) |
| --- | --- | --- |
| C-C | C[C]=O (acetyl radical) + O=[C]O | 339 |
| C-C | [CH3] (methyl radical) + O=[C]C(=O)O | 372 |
| C-H | [CH2]C(=O)C(=O)O + [H] (hydrogen atom) | 397 |
| C-O | CC(=O)[C]=O + [OH] (hydroxyl radical) | 452 |

### CC(=O)C(C)=O

| bond | radicals formed | bond dissociation enthalpy (kJ/mol) |
| --- | --- | --- |
| C-C | C[C]=O (acetyl radical) + C[C]=O (acetyl radical) | 307 |
| C-C | [CH3] (methyl radical) + CC(=O)[C]=O | 355 |
| C-H | [CH2]C(=O)C(C)=O + [H] (hydrogen atom) | 398 |

### CC(=O)C(F)(F)F

| bond | radicals formed | bond dissociation enthalpy (kJ/mol) |
| --- | --- | --- |
| C-C | C[C]=O (acetyl radical) + F[C](F)F | 354 |
| C-C | [CH3] (methyl radical) + O=[C]C(F)(F)F | 374 |
| C-H | [CH2]C(=O)C(F)(F)F + [H] (hydrogen atom) | 402 |
| C-F | CC(=O)[C](F)F + [F] (fluorine atom) | 492 |